Calculated effects of one substituent (gas phase, 298.15 K, ±2 kJ/mol)

**Bond dissociation enthalpy**

substituent: molecule, product, bond dissociation enthalpy (kJ/mol)
- formyl: O=CC(=O)CC(=O)C(F)F, [CH2]C(=O)C=O + O=[C]C(F)F, 325
- H: O=CCC(=O)C(F)F, [CH2]C=O + O=[C]C(F)F, 325
- vinyl: C=CC(=O)CC(=O)C(F)F, [CH2]C(=O)C=C + O=[C]C(F)F, 336
- methylsulfonyl: CS(=O)(=O)C(=O)CC(=O)C(F)F, [CH2]C(=O)S(C)(=O)=O + O=[C]C(F)F, 325
- 2-hydroxyethyl: O=C(CCO)CC(=O)C(F)F, [CH2]C(=O)CCO + O=[C]C(F)F, 332
- 4-(trifluoromethyl)phenyl: O=C(CC(=O)C(F)F)c1ccc(C(F)(F)F)cc1, [CH2]C(=O)c1ccc(C(F)(F)F)cc1 + O=[C]C(F)F, 333
- ethyl: CCC(=O)CC(=O)C(F)F, [CH2]C(=O)CC + O=[C]C(F)F, 336
- methyl: CC(=O)CC(=O)C(F)F, [CH2]C(C)=O + O=[C]C(F)F, 335
- cyano: N#CC(=O)CC(=O)C(F)F, [CH2]C(=O)C#N + O=[C]C(F)F, 319

substituent: molecule, product, bond dissociation enthalpy (kJ/mol)
- cyano: N#CC(O)CC(=O)CBr, N#C[CH]O + [CH2]C(=O)CBr, 305
- phenoxy: O=C(CBr)CC(O)Oc1ccccc1, [CH2]C(=O)CBr + O[CH]Oc1ccccc1, 357
- vinyl: C=CC(O)CC(=O)CBr, C=C[CH]O + [CH2]C(=O)CBr, 280
- H: O=C(CBr)CCO, [CH2]C(=O)CBr + [CH2]O, 346
- acetamido: CC(=O)NC(O)CC(=O)CBr, CC(=O)N[CH]O + [CH2]C(=O)CBr, 343
- ethynyl: C#CC(O)CC(=O)CBr, C#C[CH]O + [CH2]C(=O)CBr, 292
- carboxy: O=C(CBr)CC(O)C(=O)O, [CH2]C(=O)CBr + O=C(O)[CH]O, 293
- 4-cyanophenyl: N#Cc1ccc(C(O)CC(=O)CBr)cc1, N#Cc1ccc([CH]O)cc1 + [CH2]C(=O)CBr, 290
- mercapto: O=C(CBr)CC(O)S, [CH2]C(=O)CBr + O[CH]S, 328

**Proton affinity**

substituent: molecule, product, proton affinity (kJ/mol)
- bromo: O=C(O)C1CCN(Br)C1, O=C(O)C1CC[NH+](Br)C1, 916
- H: O=C(O)C1CCNC1, O=C(O)C1CC[NH2+]C1, 956
- acetoxy: CC(=O)ON1CCC(C(=O)O)C1, CC(=O)O[NH+]1CCC(C(=O)O)C1, 940
- methylthio: CSN1CCC(C(=O)O)C1, CS[NH+]1CCC(C(=O)O)C1, 946
- acetamido: CC(=O)NN1CCC(C(=O)O)C1, CC(=O)N[NH+]1CCC(C(=O)O)C1, 955
- tert-butyl: CC(C)(C)N1CCC(C(=O)O)C1, CC(C)(C)[NH+]1CCC(C(=O)O)C1, 994
- benzyl: O=C(O)C1CCN(Cc2ccccc2)C1, O=C(O)C1CC[NH+](Cc2ccccc2)C1, 990
- hydroxymethyl: O=C(O)C1CCN(CO)C1, O=C(O)C1CC[NH+](CO)C1, 963
- dimethylamino: CN(C)N1CCC(C(=O)O)C1, CN(C)[NH+]1CCC(C(=O)O)C1, 976
- nitro: O=C(O)C1CCN([N+](=O)[O-])C1, O=C(O)C1CC[NH+]([N+](=O)[O-])C1, 839
- trifluoromethyl: O=C(O)C1CCN(C(F)(F)F)C1, O=C(O)C1CC[NH+](C(F)(F)F)C1, 883
- methoxy: CON1CCC(C(=O)O)C1, CO[NH+]1CCC(C(=O)O)C1, 938
- mercapto: O=C(O)C1CCN(S)C1, O=C(O)C1CC[NH+](S)C1, 918
- cyano: N#CN1CCC(C(=O)O)C1, N#C[NH+]1CCC(C(=O)O)C1, 835
- chloro: O=C(O)C1CCN(Cl)C1, O=C(O)C1CC[NH+](Cl)C1, 904
- vinyl: C=CN1CCC(C(=O)O)C1, C=C[NH+]1CCC(C(=O)O)C1, 944
- aminomethyl: NCN1CCC(C(=O)O)C1, NC[NH+]1CCC(C(=O)O)C1, 987
- ethynyl: C#CN1CCC(C(=O)O)C1, C#C[NH+]1CCC(C(=O)O)C1, 902
- amino: NN1CCC(C(=O)O)C1, N[NH+]1CCC(C(=O)O)C1, 954
- hydroxy: O=C(O)C1CCN(O)C1, O=C(O)C1CC[NH+](O)C1, 927
- cyclopropyl: O=C(O)C1CCN(C2CC2)C1, O=C(O)C1CC[NH+](C2CC2)C1, 975
- isopropyl: CC(C)N1CCC(C(=O)O)C1, CC(C)[NH+]1CCC(C(=O)O)C1, 987
- ethyl: CCN1CCC(C(=O)O)C1, CC[NH+]1CCC(C(=O)O)C1, 980
- methyl: CN1CCC(C(=O)O)C1, C[NH+]1CCC(C(=O)O)C1, 971
- phenyl: O=C(O)C1CCN(c2ccccc2)C1, O=C(O)C1CC[NH+](c2ccccc2)C1, 960
- fluoro: O=C(O)C1CCN(F)C1, O=C(O)C1CC[NH+](F)C1, 881